**Bond dissociation enthalpy by substituent, computed (isolated molecules, 298.15 K, machine-learned potential, ±0.5 kcal/mol)**

substituent: molecule, product, bond dissociation enthalpy (kcal/mol)
tert-butyl: CC(C)(C)CC(=O)CF, CC(C)(C)[CH]C(=O)CF + [H], 91.6
ethyl: CCCC(=O)CF, CC[CH]C(=O)CF + [H], 91.1
azido: [N-]=[N+]=NCC(=O)CF, [N-]=[N+]=N[CH]C(=O)CF + [H], 79.2
methyl: CCC(=O)CF, C[CH]C(=O)CF + [H], 90.6
dimethylamino: CN(C)CC(=O)CF, CN(C)[CH]C(=O)CF + [H], 74.5